## Calculated bond lengths and angles (gas phase, atoms numbered as in the SMILES, hydrogens last)

### NC(=O)[C@H]1CCC[C@@H](S(=O)(=O)Nc2cccnn2)SC1

bond	length (Å)
N1-C2	1.358
C2=O3	1.216
C2-C4	1.521
C4-C5	1.530
C5-C6	1.528
C6-C7	1.533
C7-C8	1.529
C8-S9	1.800
S9=O10	1.429
S9=O11	1.424
S9-N12	1.651
N12-C13	1.410
C13:C14	1.400
C14:C15	1.374
C15:C16	1.396
C16:N17	1.327
N17:N18	1.332
C8-S19	1.801
S19-C20	1.809
C20-C4	1.531
N18:C13	1.328
N1-H21	1.001
N1-H22	1.004
C4-H23	1.093
C5-H24	1.092
C5-H25	1.092
C6-H26	1.092
C6-H27	1.090
C7-H28	1.090
C7-H29	1.092
C8-H30	1.092
N12-H31	1.015
C14-H32	1.078
C15-H33	1.080
C16-H34	1.080
C20-H35	1.088
C20-H36	1.090

angle	value (degrees)
N1-C2-O3	122.5
N1-C2-C4	115.8
O3-C2-C4	121.7
C2-C4-C5	107.8
C2-C4-C20	107.9
C5-C4-C20	114.4
C4-C5-C6	116.5
C5-C6-C7	113.7
C6-C7-C8	114.5
C7-C8-S9	107.9
C7-C8-S19	116.9
S9-C8-S19	110.5
C8-S9-O10	107.2
C8-S9-O11	108.5

### ON[C@H]1CCCSCC1

bond	length (Å)
O1-N2	1.441
N2-C3	1.467
C3-C4	1.528
C4-C5	1.527
C5-C6	1.521
C6-S7	1.809
S7-C8	1.808
C8-C9	1.524
C9-C3	1.527
O1-H10	0.959
N2-H11	1.016
C3-H12	1.095
C4-H13	1.094
C4-H14	1.090
C5-H15	1.092
C5-H16	1.093
C6-H17	1.092
C6-H18	1.090
C8-H19	1.090
C8-H20	1.089
C9-H21	1.095
C9-H22	1.092

angle	value (degrees)
O1-N2-C3	107.4
N2-C3-C4	109.3
N2-C3-C9	105.6
C4-C3-C9	115.2
C3-C4-C5	114.2
C4-C5-C6	116.0
C5-C6-S7	116.1
C6-S7-C8	98.9
S7-C8-C9	115.7
C8-C9-C3	115.6

### O=C(CF)NCC1CC1

bond	length (Å)
O1=C2	1.220
C2-C3	1.514
C3-F4	1.388
C2-N5	1.345
N5-C6	1.452
C6-C7	1.503
C7-C8	1.502
C8-C9	1.504
C9-C7	1.501
C3-H10	1.087
C3-H11	1.087
N5-H12	1.005
C6-H13	1.090
C6-H14	1.089
C7-H15	1.082
C8-H16	1.080
C8-H17	1.079
C9-H18	1.079
C9-H19	1.080

angle	value (degrees)
O1-C2-C3	119.0
O1-C2-N5	125.3
C3-C2-N5	115.7
C2-C3-F4	112.2
C2-N5-C6	121.8
N5-C6-C7	113.2
C6-C7-C8	118.3
C6-C7-C9	118.5
C8-C7-C9	60.1
C7-C8-C9	59.9
C8-C9-C7	60.0